## Electron affinities of radicals (calculated, isolated molecules, 298.15 K, machine-learned potential, ±2 kJ/mol)

radical: anion, electron affinity (kJ/mol)
- CS(=O)(=O)CC[CH]C(=O)O: CS(=O)(=O)CC[CH-]C(=O)O, 225
- CS(=O)(=O)[CH]CC=O: CS(=O)(=O)[CH-]CC=O, 232
- [CH2]S(=O)(=O)CCC=O: [CH2-]S(=O)(=O)CCC=O, 241
- CS(=O)(=O)[CH]CCC(=O)O: CS(=O)(=O)[CH-]CCC(=O)O, 244
- [CH2]S(=O)(=O)CCBr: [CH2-]S(=O)(=O)CCBr, 254
- CS(=O)(=O)C[CH]C=O: CS(=O)(=O)C[CH-]C=O, 260
- [CH2]S(=O)(=O)CCCC(=O)O: [CH2-]S(=O)(=O)CCCC(=O)O, 278
- CS(=O)(=O)CCCC([O])=O: CS(=O)(=O)CCCC(=O)[O-], 384